Distorted molecules: calculated positions (bohr), displacements from the relaxed shape (bohr), forces (hartree/bohr, ±0.00018) and work on the way back, half of force times distance (hartree); atoms in the order of the SMILES, hydrogens last

**CO[C@@H]1C=CCC1**

17
positions, displacements, forces, work
C -4.676 -0.263 -0.338 0.081 0.145 0.214 -0.0837 -0.0037 -0.1116 0.0156
O -2.669 0.134 -1.976 -0.134 -0.035 -0.075 0.0514 0.0184 0.0530 0.0058
C -0.442 0.882 -0.171 0.111 -0.050 0.102 -0.0478 0.0700 -0.0781 0.0084
C 1.755 1.912 -1.981 0.108 0.048 -0.188 -0.0110 -0.1102 0.1619 0.0185
C 3.885 1.093 -0.822 0.056 0.155 0.122 -0.1085 -0.0204 0.0112 0.0039
C 3.579 -0.692 1.320 0.118 0.106 0.042 -0.0453 -0.0271 -0.0415 0.0050
C 0.621 -1.291 1.173 0.035 -0.045 -0.117 0.0294 0.0385 0.0535 0.0035
H -5.519 1.375 0.517 -0.107 0.147 -0.014 0.0057 0.0128 0.0083 -0.0006
H -4.536 -1.782 0.870 -0.065 0.204 0.120 0.0086 -0.0338 0.0296 0.0020
H -6.382 -0.877 -2.057 -0.192 0.051 -0.131 0.0402 0.0125 0.0576 0.0073
H -1.380 2.642 1.054 -0.105 0.200 0.094 0.0285 -0.0484 -0.0251 0.0075
H 1.540 3.196 -3.236 0.125 0.008 0.092 -0.0138 0.0812 -0.0882 0.0046
H 5.328 1.509 -1.797 -0.341 0.101 -0.101 0.1282 0.0271 -0.0534 0.0178
H 4.536 -2.495 1.257 0.002 0.052 0.153 0.0118 0.0015 -0.0052 0.0003
H 3.932 0.163 3.012 -0.160 0.046 -0.007 0.0139 0.0231 0.0472 0.0007
H -0.143 -1.203 3.089 0.050 0.172 -0.100 0.0012 -0.0135 -0.0001 0.0011
H 0.296 -3.032 0.328 0.147 -0.038 0.039 -0.0090 -0.0281 -0.0191 0.0005

Sum of the work: 0.1019 hartree. Energy above the relaxed shape: 0.1081 hartree

**Clc1ccc(C/N=C/c2ccco2)cc1**

25
positions, displacements, forces, work
Cl 3.612 -1.354 10.244 0.000 0.000 0.000 0.0000 0.0000 0.0001 0.0000
C 2.527 -0.072 7.433 0.000 0.000 0.000 0.0000 0.0000 0.0000 0.0000
C 3.958 -0.356 5.249 0.000 0.000 0.000 0.0004 -0.0004 0.0008 0.0000
C 3.082 0.668 3.002 0.000 0.000 0.000 -0.0006 0.0004 -0.0005 0.0000
C 0.790 1.971 2.916 0.000 0.000 0.000 0.0003 -0.0001 -0.0003 0.0000
C -0.135 3.107 0.472 0.000 0.000 0.000 0.0008 0.0001 0.0000 0.0000
N 0.158 1.332 -1.602 0.000 0.000 0.000 -0.0002 0.0027 0.0036 0.0000
C -1.834 0.755 -2.816 0.000 0.000 0.000 0.0254 0.0059 0.0141 0.0000
C -1.768 -1.021 -4.899 0.000 0.000 0.000 0.0160 0.0309 0.0408 0.0000
C 0.098 -2.412 -5.997 0.000 0.000 0.000 -0.0027 0.0047 0.0049 0.0000
C -1.078 -3.823 -7.968 0.000 0.000 0.000 -0.0247 0.0177 0.0133 0.0000
C -3.562 -3.179 -7.922 0.000 0.000 0.000 -0.0203 0.0255 0.0241 0.0000
O -4.117 -1.135 -5.696 -0.093 0.341 0.371 0.0123 -0.0916 -0.1036 0.0354
C -0.613 2.220 5.124 0.000 0.000 0.000 0.0002 -0.0001 -0.0003 0.0000
C 0.243 1.210 7.396 0.000 0.000 0.000 0.0002 -0.0001 0.0001 0.0000
H 5.728 -1.372 5.323 0.000 0.000 0.000 -0.0003 0.0002 0.0000 0.0000
H 4.165 0.437 1.287 0.000 0.000 0.000 0.0000 0.0000 -0.0001 0.0000
H 1.009 4.767 0.022 0.000 0.000 0.000 -0.0001 0.0001 0.0001 0.0000
H -2.098 3.734 0.693 0.000 0.000 0.000 -0.0002 0.0000 0.0001 0.0000
H -3.693 1.543 -2.365 0.000 0.000 0.000 0.0008 -0.0007 -0.0007 0.0000
H 2.050 -2.413 -5.437 0.000 0.000 0.000 -0.0009 0.0011 0.0009 0.0000
H -0.202 -5.136 -9.246 0.000 0.000 0.000 -0.0022 -0.0007 -0.0015 0.0000
H -5.165 -3.740 -9.030 0.000 0.000 0.000 -0.0041 0.0044 0.0040 0.0000
H -2.402 3.207 5.080 0.000 0.000 0.000 -0.0003 0.0002 0.0001 0.0000
H -0.849 1.400 9.109 0.000 0.000 0.000 0.0000 0.0000 0.0001 0.0000

Sum of the work: 0.0354 hartree. Energy above the relaxed shape: 0.0428 hartree